**Calculated reaction enthalpies from bond strengths (gas phase, 298.15 K, bond dissociation enthalpies in kcal/mol, ±0.5 kcal/mol)**

N#CNC(=O)NCF + O → N#CNC(=O)O + NCF
Broken: C-N in N#CNC(=O)NCF 100.3, O-H in O 118.6
Formed: C-O in N#CNC(=O)O 111.2, N-H in NCF 104.0
ΔH = 218.9 - 215.2 = 3.7 kcal/mol